# Calculated reaction enthalpies from bond strengths (gas phase, 298.15 K, bond dissociation enthalpies in kcal/mol, ±0.5 kcal/mol)

C=C(C)CC(C#N)Cc1ccccc1 + Br → C=C(C)CC(Br)C#N + Cc1ccccc1
Broken: C-C in C=C(C)CC(C#N)Cc1ccccc1 70.1, Br-H in Br 87.2
Formed: C-Br in C=C(C)CC(Br)C#N 58.2, C-H in Cc1ccccc1 89.5
ΔH = 157.3 - 147.7 = 9.6 kcal/mol

NCOCC(N)=O + [H][H] → CN + NC(=O)CO
Broken: C-O in NCOCC(N)=O 83.7, H-H in [H][H] 104.1
Formed: C-H in CN 92.7, O-H in NC(=O)CO 105.7
ΔH = 187.8 - 198.4 = -10.6 kcal/mol